Computed forces (±9 meV/Å), one bond to hydrogen stretched or pressed. Atoms in the order of the SMILES, hydrogens last

molecule,bond,relaxed length (Å),length (Å),"force on H, away from its neighbour (meV/Å)",energy above the relaxed shape (meV)
COCCC(=S)OCSC,C4–H16,1.088,0.959,6371,365
CP(C)/C(Cc1cccs1)=N\O,C1–H13,1.090,1.003,3711,149